# Computed bond dissociation enthalpy by substituent (gas phase, 298.15 K, from a machine-learned potential, ±2 kJ/mol)

substituent: molecule; product; bond dissociation enthalpy (kJ/mol)
4-chlorophenyl: O=CN(C[SiH3])Cc1ccc(Cl)cc1; O=C[N]C[SiH3] + [CH2]c1ccc(Cl)cc1; 318
4-aminophenyl: Nc1ccc(CN(C=O)C[SiH3])cc1; [CH2]c1ccc(N)cc1 + O=C[N]C[SiH3]; 320
acetamido: CC(=O)NCN(C=O)C[SiH3]; [CH2]NC(C)=O + O=C[N]C[SiH3]; 356
H: CN(C=O)C[SiH3]; [CH3] + O=C[N]C[SiH3]; 365
trifluoromethyl: O=CN(C[SiH3])CC(F)(F)F; O=C[N]C[SiH3] + [CH2]C(F)(F)F; 367
carboxymethyl: O=CN(C[SiH3])CCC(=O)O; O=C[N]C[SiH3] + [CH2]CC(=O)O; 371
tert-butyl: CC(C)(C)CN(C=O)C[SiH3]; [CH2]C(C)(C)C + O=C[N]C[SiH3]; 377

fluoro: C=CCOCF; [CH2]C=C + [O]CF; 287
hydroxy: C=CCOCO; [CH2]C=C + [O]CO; 291
tert-butyl: C=CCOCC(C)(C)C; [CH2]C=C + CC(C)(C)C[O]; 293
aminomethyl: C=CCOCCN; [CH2]C=C + NCC[O]; 295
4-pyridyl: C=CCOCc1ccncc1; [CH2]C=C + [O]Cc1ccncc1; 296
hydroxymethyl: C=CCOCCO; [CH2]C=C + [O]CCO; 298
chloro: C=CCOCCl; [CH2]C=C + [O]CCl; 298
bromo: C=CCOCBr; [CH2]C=C + [O]CBr; 299
acetamido: C=CCOCNC(C)=O; [CH2]C=C + CC(=O)NC[O]; 301
ethynyl: C#CCOCC=C; C#CC[O] + [CH2]C=C; 301
methoxycarbonyl: C=CCOCC(=O)OC; [CH2]C=C + COC(=O)C[O]; 303
nitro: C=CCOC[N+](=O)[O-]; [CH2]C=C + [O]C[N+](=O)[O-]; 305

methoxy: COc1ccncc1C(C)=O; COc1c[c]ncc1C(C)=O + [H]; 449
ethyl: CCc1ccncc1C(C)=O; CCc1c[c]ncc1C(C)=O + [H]; 450
methyl: CC(=O)c1cnccc1C; CC(=O)c1cn[c]cc1C + [H]; 450
tert-butyl: CC(=O)c1cnccc1C(C)(C)C; CC(=O)c1cn[c]cc1C(C)(C)C + [H]; 450
phenyl: CC(=O)c1cnccc1-c1ccccc1; CC(=O)c1cn[c]cc1-c1ccccc1 + [H]; 450
acetyl: CC(=O)c1ccncc1C(C)=O; CC(=O)c1c[c]ncc1C(C)=O + [H]; 451
amino: CC(=O)c1cnccc1N; CC(=O)c1cn[c]cc1N + [H]; 451
acetoxy: CC(=O)Oc1ccncc1C(C)=O; CC(=O)Oc1c[c]ncc1C(C)=O + [H]; 452
formyl: CC(=O)c1cnccc1C=O; CC(=O)c1cn[c]cc1C=O + [H]; 452
fluoro: CC(=O)c1cnccc1F; CC(=O)c1cn[c]cc1F + [H]; 453
carbamoyl: CC(=O)c1cnccc1C(N)=O; CC(=O)c1cn[c]cc1C(N)=O + [H]; 453
nitro: CC(=O)c1cnccc1[N+](=O)[O-]; CC(=O)c1cn[c]cc1[N+](=O)[O-] + [H]; 455